Effects of one substituent, calculated (gas phase):

**Length of the C-N bond**

substituent,molecule,length of the C-N bond (Å)
nitro,O=[N+]([O-])CNS(=O)(=O)c1cccc([N+](=O)[O-])c1,1.414
bromo,O=[N+]([O-])c1cccc(S(=O)(=O)NCBr)c1,1.416
acetyl,CC(=O)CNS(=O)(=O)c1cccc([N+](=O)[O-])c1,1.451
carbamoyl,NC(=O)CNS(=O)(=O)c1cccc([N+](=O)[O-])c1,1.451
mercapto,O=[N+]([O-])c1cccc(S(=O)(=O)NCS)c1,1.452
aminomethyl,NCCNS(=O)(=O)c1cccc([N+](=O)[O-])c1,1.458
hydroxymethyl,O=[N+]([O-])c1cccc(S(=O)(=O)NCCO)c1,1.459
methylthio,CSCNS(=O)(=O)c1cccc([N+](=O)[O-])c1,1.459
H,CNS(=O)(=O)c1cccc([N+](=O)[O-])c1,1.461
isopropyl,CC(C)CNS(=O)(=O)c1cccc([N+](=O)[O-])c1,1.462
cyclopropyl,O=[N+]([O-])c1cccc(S(=O)(=O)NCC2CC2)c1,1.464
vinyl,C=CCNS(=O)(=O)c1cccc([N+](=O)[O-])c1,1.465

**Length of the C=O bond**

substituent,molecule,length of the C=O bond (Å)
propynyl,CC#CCOC(=O)OCCC,1.202
acetyl,CCCOC(=O)OCC(C)=O,1.204
H,CCCOC(=O)OC,1.204
isopropenyl,C=C(C)COC(=O)OCCC,1.204
4-pyridyl,CCCOC(=O)OCc1ccncc1,1.204
ethyl,CCCOC(=O)OCCC,1.204
acetamido,CCCOC(=O)OCNC(C)=O,1.209